Calculated tautomers (gas phase, 298.15 K, ±0.4 kcal/mol):

tautomer A,tautomer B,ΔH (A to B) (kcal/mol),ΔG (A to B) (kcal/mol)
COC(O)=CC(O)=CN,COC(=O)CC(=O)CN,-24.0,-25.2
COC(=O)C=C(O)CN,COC(=O)CC(=O)CN,1.7,0.3
COC(=O)CC(O)C=N,COC(=O)CC(=O)CN,-5.3,-6.4
COC(O)=CC(=O)CN,COC(=O)CC(=O)CN,-5.8,-7.0